Geometry and vibrations, computed (isolated molecules, Å, at the energy minimum)

CC(C)CNS(=O)(=O)c1cccc(N)c1, C10H16N2O2S:

Frequencies (harmonic, cm-1): 25, 27, 35, 78, 121, 165, 174, 213, 222, 226, 252, 286, 294, 311, 338, 350, 402, 418, 442, 448, 505, 521, 538, 590, 594, 629, 642, 700, 716, 800, 841, 874, 894, 905, 917, 936, 941, 971, 985, 990, 1011, 1086, 1104, 1109, 1140, 1162, 1179, 1185, 1201, 1210, 1275, 1299, 1333, 1339, 1347, 1379, 1392, 1402, 1410, 1426, 1455, 1487, 1494, 1496, 1511, 1514, 1520, 1522, 1633, 1648, 1670, 3005, 3008, 3030, 3035, 3093, 3103, 3108, 3117, 3131, 3176, 3191, 3198, 3217, 3558, 3572, 3676
Zero-point energy: 7.035 eV
Entropy at 298.15 K (vibrations below 60 cm^-1 counted as 60): 520.8 J/(mol K)
Rotational constants (GHz): 0.761, 0.344, 0.283

31
CC(C)CNS(=O)(=O)c1cccc(N)c1
H -1.194 1.260 -0.011
O 2.677 1.602 -1.174
H -1.613 -2.674 -2.943
C 2.432 -1.328 -0.912
C 2.381 -2.712 -1.017
N 0.820 1.444 0.402
C 0.177 -1.214 -1.810
O 0.320 1.681 -1.993
C -2.282 1.169 2.553
C 1.247 -3.347 -1.507
H 3.315 -0.818 -0.556
H -1.346 3.769 2.743
H -0.203 1.575 2.842
H -2.611 1.664 3.466
C -1.075 3.248 1.826
C 1.318 -0.598 -1.312
C 0.135 -2.606 -1.915
H -0.141 3.664 1.453
C -0.518 1.017 0.810
H -0.659 -0.608 -2.132
C -0.960 1.751 2.070
S 1.323 1.158 -1.124
H -0.555 -0.065 0.970
H -1.851 3.448 1.084
H -2.201 0.101 2.755
H -0.868 -4.152 -2.765
H -3.058 1.312 1.799
H 3.234 -3.306 -0.722
H 1.555 1.233 1.064
N -1.020 -3.243 -2.362
H 1.221 -4.427 -1.581

COC(CC(F)F)(OC)c1ccc([N+](=O)[O-])cc1, C11H13F2NO4:

Frequencies (harmonic, cm-1): 32, 36, 41, 63, 87, 98, 122, 128, 133, 168, 169, 213, 247, 260, 295, 330, 340, 351, 392, 418, 456, 486, 501, 525, 539, 567, 637, 656, 682, 718, 756, 783, 856, 858, 872, 882, 951, 989, 1001, 1006, 1035, 1083, 1093, 1116, 1121, 1132, 1135, 1156, 1183, 1188, 1191, 1197, 1214, 1225, 1245, 1318, 1325, 1335, 1347, 1387, 1408, 1436, 1446, 1470, 1476, 1482, 1500, 1511, 1518, 1529, 1533, 1586, 1651, 1657, 3031, 3037, 3086, 3105, 3107, 3108, 3142, 3153, 3156, 3194, 3226, 3237, 3238
Zero-point energy: 6.490 eV
Entropy at 298.15 K (vibrations below 60 cm^-1 counted as 60): 564.9 J/(mol K)
Rotational constants (GHz): 0.684, 0.245, 0.213

31
COC(CC(F)F)(OC)c1ccc([N+](=O)[O-])cc1
O -0.042 -2.133 -0.414
C 1.027 0.406 -1.282
H 2.083 -1.206 0.743
C 1.300 -0.283 2.485
C -0.829 1.337 -0.058
H -1.405 -3.044 1.395
C 0.277 2.619 -1.739
F 2.234 -0.736 3.365
O -0.398 4.758 -2.268
C -0.714 2.521 -0.778
N 0.401 3.865 -2.506
H 1.911 1.699 -2.768
F 1.734 0.925 2.038
O 1.295 3.932 -3.337
C -1.109 -2.147 -1.354
H -0.877 -2.203 2.869
C 1.179 -1.262 1.347
C 1.156 1.579 -2.008
H -1.016 -3.082 -1.897
H -1.594 1.235 0.694
C -0.047 -1.032 0.463
H -2.550 -2.037 2.311
H 0.373 -0.119 3.031
H -2.076 -2.107 -0.852
H 1.690 -0.424 -1.483
C -1.518 -2.137 1.988
H -1.035 -1.312 -2.051
H 1.120 -2.267 1.761
C 0.038 0.278 -0.305
O -1.235 -0.978 1.217
H -1.374 3.355 -0.606

CC(=O)Oc1cccnc1-c1cccs1, C11H9NO2S:

Frequencies (harmonic, cm-1): 22, 38, 69, 83, 104, 119, 168, 218, 278, 302, 318, 370, 452, 492, 504, 551, 554, 593, 602, 628, 662, 714, 715, 765, 777, 798, 846, 867, 874, 919, 932, 958, 991, 1005, 1027, 1070, 1071, 1085, 1099, 1122, 1200, 1231, 1248, 1263, 1292, 1322, 1387, 1409, 1459, 1480, 1484, 1486, 1487, 1560, 1622, 1636, 1831, 3064, 3140, 3177, 3183, 3207, 3220, 3221, 3242, 3251
Zero-point energy: 4.827 eV
Entropy at 298.15 K (vibrations below 60 cm^-1 counted as 60): 482.6 J/(mol K)
Rotational constants (GHz): 0.725, 0.537, 0.327

24
CC(=O)Oc1cccnc1-c1cccs1
C 2.357 1.989 -1.818
H 2.391 -3.645 0.608
S 1.911 0.843 -0.633
N -2.054 1.223 -0.145
H 3.392 2.100 -2.096
O -0.037 -2.921 0.143
H -0.910 2.659 -1.912
O 0.583 -0.953 1.070
H 1.341 3.440 -3.054
C -0.687 -0.434 0.874
C 0.065 2.256 -1.693
C -1.768 -0.950 1.566
H -4.040 1.218 0.347
C 2.235 -2.610 0.889
C -0.847 0.657 0.016
C -3.007 -0.359 1.385
H -3.882 -0.722 1.901
C -3.092 0.725 0.517
C 0.240 1.261 -0.762
H 2.479 -2.456 1.937
H -1.630 -1.798 2.220
C 1.275 2.672 -2.299
C 0.808 -2.237 0.641
H 2.878 -1.958 0.300

c1ccc2c(c1)ncc1cnnc(OCc3ccncn3)c12, C16H11N5O:

Frequencies (harmonic, cm-1): 21, 24, 36, 70, 98, 140, 176, 184, 218, 237, 286, 296, 327, 370, 412, 420, 447, 485, 487, 507, 526, 552, 562, 601, 607, 643, 658, 686, 699, 741, 756, 757, 787, 827, 835, 841, 843, 850, 896, 918, 961, 981, 988, 1007, 1010, 1011, 1018, 1025, 1037, 1053, 1097, 1100, 1123, 1161, 1180, 1188, 1207, 1220, 1243, 1281, 1289, 1301, 1324, 1337, 1340, 1363, 1383, 1421, 1422, 1431, 1437, 1456, 1481, 1500, 1509, 1547, 1601, 1608, 1628, 1634, 1642, 1656, 3085, 3145, 3152, 3179, 3180, 3190, 3192, 3202, 3215, 3217, 3263
Zero-point energy: 6.760 eV
Entropy at 298.15 K (vibrations below 60 cm^-1 counted as 60): 532.1 J/(mol K)
Rotational constants (GHz): 0.569, 0.178, 0.151

33
c1ccc2c(c1)ncc1cnnc(OCc3ccncn3)c12
C -0.203 0.750 2.526
H -0.204 -4.224 -0.476
H -2.078 0.122 -4.979
C -0.796 -0.883 -0.713
H -1.167 1.860 -0.437
H -2.332 2.552 -4.494
C -0.695 -2.210 -1.122
C -1.210 0.100 -1.682
C 1.273 0.736 2.810
H -0.604 1.730 2.776
C -2.023 1.866 -3.719
C -1.001 -2.555 -2.474
H 3.140 0.887 5.446
C 2.247 0.679 1.824
C -0.288 -3.185 -0.183
C -0.453 -0.684 0.661
H -0.921 -3.593 -2.780
C 3.565 0.693 2.252
N 0.008 -2.918 1.062
H 4.380 0.645 1.541
O -0.514 0.572 1.144
N 1.586 0.816 4.104
C -1.759 2.340 -2.425
C -1.481 -0.373 -2.992
C 2.885 0.825 4.397
N 3.904 0.765 3.540
C -1.886 0.527 -3.996
H 1.994 0.624 0.776
H -1.869 3.393 -2.206
C -1.362 1.481 -1.425
N -1.374 -1.696 -3.370
H -0.689 -0.009 3.134
N -0.076 -1.632 1.479

NC(=O)[C@@H](C=O)CO, C4H7NO3:

Frequencies (harmonic, cm-1): 72, 94, 156, 208, 250, 299, 393, 465, 499, 528, 584, 619, 708, 734, 788, 920, 952, 1036, 1096, 1128, 1139, 1202, 1291, 1297, 1375, 1399, 1425, 1441, 1509, 1633, 1755, 1761, 2987, 3035, 3054, 3102, 3556, 3700, 3773
Zero-point energy: 3.221 eV
Entropy at 298.15 K (vibrations below 60 cm^-1 counted as 60): 373.8 J/(mol K)
Rotational constants (GHz): 2.528, 2.041, 1.279

15
NC(=O)[C@@H](C=O)CO
O 1.335 -0.193 -1.740
C -0.907 0.733 -0.101
H 1.743 1.390 -0.460
N -2.040 0.520 0.599
H 2.419 -0.187 -0.040
C 1.541 0.319 -0.441
C 0.132 -1.453 0.629
H 0.509 0.443 1.453
H -2.075 -0.260 1.236
O -0.776 -1.929 1.270
C 0.341 0.038 0.449
H 0.636 0.351 -2.120
H -2.894 0.871 0.203
O -0.845 1.456 -1.082
H 0.881 -2.099 0.146

CN(/C=C/CCl)Cc1ccc(Cl)cc1, C11H13Cl2N:

Frequencies (harmonic, cm-1): 13, 26, 47, 75, 102, 136, 170, 198, 235, 267, 302, 312, 349, 358, 399, 414, 453, 466, 517, 606, 644, 668, 688, 731, 810, 813, 842, 847, 864, 927, 961, 968, 987, 996, 1034, 1099, 1118, 1120, 1127, 1149, 1183, 1200, 1222, 1227, 1265, 1282, 1305, 1328, 1330, 1380, 1391, 1418, 1441, 1462, 1487, 1494, 1496, 1523, 1532, 1622, 1646, 1703, 2998, 3038, 3086, 3087, 3092, 3131, 3149, 3153, 3174, 3182, 3200, 3212, 3213
Zero-point energy: 5.919 eV
Entropy at 298.15 K (vibrations below 60 cm^-1 counted as 60): 504.2 J/(mol K)
Rotational constants (GHz): 0.780, 0.241, 0.194

27
CN(/C=C/CCl)Cc1ccc(Cl)cc1
H -2.570 -0.668 -0.628
H -1.349 -1.381 0.442
C -0.196 2.388 2.725
H 2.800 -2.324 -2.148
C 0.916 -2.405 -1.144
C -1.368 2.377 0.639
H 1.227 0.206 0.582
C -1.228 2.868 1.933
H -1.912 3.605 2.327
C -1.647 -1.243 -0.603
H 1.486 1.069 2.879
C 0.692 1.434 2.245
N -0.642 -0.549 -1.376
Cl 3.294 -3.041 0.041
H 2.229 -3.969 -1.822
C -0.660 0.900 -1.278
C 0.578 -1.163 -1.533
C -0.488 1.427 0.130
H -2.178 2.741 0.020
H 0.132 1.283 -1.924
C 0.542 0.959 0.948
C 2.257 -2.951 -1.447
H 0.239 -3.024 -0.572
Cl -0.018 2.977 4.344
H 1.306 -0.558 -2.061
H -1.608 1.263 -1.678
H -1.833 -2.222 -1.043